A distorted molecule: computed positions (Å) and forces (eV/Å, ±0.009); atoms in the order of the SMILES, hydrogens last

CC(=O)NCN(C=O)Cc1ccco1

Energy above the relaxed shape: 1.632 eV

Positions:
C1 -1.859 -0.003 -3.599
C2 -1.379 0.008 -2.097
O3 -1.781 -0.858 -1.396
N4 -0.601 1.020 -1.750
C5 -0.006 1.156 -0.405
N6 1.071 0.210 -0.293
C7 2.233 0.640 -0.842
O8 2.363 1.559 -1.651
C9 0.940 -0.941 0.507
C10 0.560 -0.730 1.858
C11 -0.651 -0.935 2.446
C12 -0.347 -0.485 3.902
C13 0.895 -0.083 3.916
O14 1.491 -0.182 2.782
H15 -1.516 -1.036 -3.957
H16 -2.952 0.025 -3.679
H17 -1.429 0.693 -4.190
H18 -0.211 1.575 -2.500
H19 0.251 2.205 -0.312
H20 -0.824 0.881 0.257
H21 3.025 -0.067 -0.686
H22 1.856 -1.511 0.411
H23 0.232 -1.563 -0.049
H24 -1.468 -1.364 2.135
H25 -1.091 -0.544 4.747
H26 1.487 0.374 4.722

Forces:
C1 -0.210 -3.815 2.237
C2 -1.270 0.917 -3.794
O3 -0.568 -2.031 2.511
N4 1.083 1.712 0.271
C5 -1.773 -0.973 -1.670
N6 0.849 3.420 -0.117
C7 -0.033 -0.407 -1.670
O8 -0.466 -0.220 1.174
C9 0.729 -1.861 -2.025
C10 -1.142 0.376 2.463
C11 6.282 3.144 4.988
C12 -4.733 -1.800 -0.949
C13 0.991 1.429 3.307
O14 0.750 -0.848 -4.378
H15 -0.610 1.420 0.314
H16 0.377 0.040 0.297
H17 1.349 2.406 -1.867
H18 -0.004 -0.087 0.361
H19 0.508 -0.188 0.287
H20 0.309 0.067 0.384
H21 0.847 -0.363 0.446
H22 0.511 0.045 0.181
H23 -0.441 -0.144 0.756
H24 -4.105 -2.024 -1.905
H25 1.175 0.222 -1.135
H26 -0.406 -0.435 -0.470